Reaction energies, computed (gas phase, 298.15 K, ±2 kJ/mol)

reaction	type	ΔH (kJ/mol)	ΔG (kJ/mol)
CNCNC(C)=O + methane, C -> ethane, CC + CNCNC=O	exchange of groups with methane	37.9	36.1